Computed reaction enthalpies from bond strengths (gas phase, 298.15 K, bond dissociation enthalpies in kJ/mol, ±2 kJ/mol)

COC(=O)CCCC(=O)O + N -> NC(=O)O + CCCC(=O)OC: ΔH -20 kJ/mol
  broken: C-C in COC(=O)CCCC(=O)O 392, N-H in N 449
  formed: C-N in NC(=O)O 435, C-H in CCCC(=O)OC 426